A distorted molecule, computed positions (Å) and forces (meV/Å, ±9). Atoms in the order of the SMILES, hydrogens last

CC#C[C@@H]1O[C@H]1CN:

Energy above the relaxed shape: 183 meV

atom  x (Å)   y (Å)   z (Å)   Fx (meV/Å)  Fy (meV/Å)  Fz (meV/Å)
C1    0.210   -1.023  3.832   -1647       -1150       -1171
C2    -0.075  -0.632  2.421   732         -496        2451
C3    -0.228  -0.286  1.293   -675        828         -1899
C4    -0.515  0.181   -0.059  -133        -168        1059
O5    -0.910  -0.858  -0.982  -199        204         -217
C6    0.360   -0.243  -1.131  386         1023        -1318
C7    0.573   0.633   -2.380  -1073       -1352       -647
N8    -0.627  1.431   -2.636  37          -316        683
H9    0.283   -0.160  4.457   139         447         363
H10   -0.664  -1.655  4.177   1056        683         -162
H11   1.108   -1.630  3.871   100         46          135
H12   -1.074  1.116   -0.155  271         -403        -31
H13   1.181   -0.892  -0.908  391         -244        237
H14   0.810   -0.083  -3.223  -88         628         667
H15   1.407   1.301   -2.270  447         152         293
H16   -0.547  2.010   -3.443  259         275         -466
H17   -1.430  0.836   -2.771  -5          -159        24

Bond to hydrogen, length, relaxed length, force on H away from its neighbour:
C1–H9 1.068 1.089 583
C1–H10 1.132 1.088 -1246
C1–H11 1.085 1.089 62
C4–H12 1.094 1.081 -480
C6–H13 1.070 1.084 497
C7–H14 1.131 1.097 -913
C7–H15 1.074 1.091 472
N8–H16 0.996 1.010 558
N8–H17 1.008 1.012 95